Vibrations of CC(C)[C@]1(CC(=O)[C@H]2CCNC2)NCN[C@@H]2NCCCC[C@H]21, C17H32N4O (computed, isolated molecules, harmonic)

Frequencies (harmonic, cm-1): 8, 24, 48, 61, 71, 82, 120, 140, 154, 163, 187, 211, 227, 232, 240, 254, 275, 278, 299, 328, 335, 345, 347, 365, 398, 408, 434, 452, 474, 506, 524, 556, 565, 600, 619, 629, 655, 723, 737, 757, 809, 816, 826, 841, 849, 860, 872, 881, 899, 908, 918, 930, 939, 947, 960, 973, 976, 990, 1005, 1014, 1026, 1034, 1040, 1060, 1073, 1084, 1098, 1113, 1126, 1134, 1138, 1148, 1160, 1169, 1182, 1188, 1198, 1208, 1217, 1222, 1244, 1253, 1259, 1268, 1278, 1294, 1308, 1311, 1326, 1326, 1341, 1342, 1353, 1358, 1362, 1370, 1373, 1385, 1390, 1393, 1400, 1403, 1406, 1406, 1417, 1423, 1449, 1453, 1479, 1483, 1489, 1492, 1494, 1497, 1498, 1500, 1503, 1509, 1512, 1514, 1521, 1522, 1532, 1760, 2939, 2968, 3012, 3015, 3024, 3025, 3026, 3034, 3039, 3044, 3046, 3047, 3052, 3059, 3067, 3070, 3077, 3080, 3092, 3094, 3106, 3107, 3114, 3122, 3122, 3123, 3125, 3136, 3507, 3510, 3521, 3531
Zero-point energy: 13.434 eV
Entropy at 298.15 K (vibrations below 60 cm^-1 counted as 60): 627.8 J/(mol K)
Rotational constants (GHz): 0.384, 0.215, 0.171